Reaction enthalpies from bond strengths (calculated, gas phase, 298.15 K, bond dissociation enthalpies in kJ/mol, ±1.9 kJ/mol)

C=C(C)CCO + chloromethane (CCl) → C=C(CC)CCO + hydrogen chloride (Cl)
Broken: C-H in C=C(C)CCO 370.6, C-Cl in chloromethane (CCl) 349.7
Formed: C-C in C=C(CC)CCO 318.8, H-Cl in hydrogen chloride (Cl) 431.1
ΔH = 720.3 - 749.9 = -29.6 kJ/mol